# Computed bonds broken and formed (gas phase, 298.15 K, bond dissociation enthalpies in kJ/mol, ±2 kJ/mol)

CC(=O)Nc1cc(OC(F)(F)F)[nH]n1 + hydrogen ([H][H]) -> O=CNc1cc(OC(F)(F)F)[nH]n1 + methane (C); broken C-C in CC(=O)Nc1cc(OC(F)(F)F)[nH]n1 374, H-H in hydrogen ([H][H]) 435; formed C-H in O=CNc1cc(OC(F)(F)F)[nH]n1 390, C-H in methane (C) 438; ΔH 809 - 828 = -19 kJ/mol

CC(=O)Oc1cc(C(C)(C)C)n[nH]1 + chloromethane (CCl) -> neopentane (CC(C)(C)C) + CC(=O)Oc1cc(Cl)n[nH]1; broken C-C in CC(=O)Oc1cc(C(C)(C)C)n[nH]1 442, C-Cl in chloromethane (CCl) 350; formed C-C in neopentane (CC(C)(C)C) 366, C-Cl in CC(=O)Oc1cc(Cl)n[nH]1 417; ΔH 792 - 783 = 9 kJ/mol

CC(=O)Oc1cc([N+](=O)[O-])n[nH]1 + hydrogen fluoride (F) -> CC(=O)Oc1cc(F)n[nH]1 + O=[NH+][O-]; broken C-N in CC(=O)Oc1cc([N+](=O)[O-])n[nH]1 309, F-H in hydrogen fluoride (F) 570; formed C-F in CC(=O)Oc1cc(F)n[nH]1 542, N-H in O=[NH+][O-] 294; ΔH 879 - 836 = 43 kJ/mol